**Binding of pairs of molecules (computed, gas phase, best geometry found, against the relaxed molecules far apart, ±0.1 kcal/mol)**

| pair | interaction energy (kcal/mol) | closest contact |
| --- | --- | --- |
| C=C([SiH3])/C=C/F with Cc1ccccc1 | -3.9 | F···H 2.83 Å |
| C#CBr with CSC | -3.7 | H···H 2.58 Å |
| C[P@@H]CF with c1cc[nH]c1 | -4.9 | H···N 2.58 Å |
| C=CCCC=S with O=c1cccc[nH]1 | -9.8 | H···O 2.17 Å |
| C=C(C)CCC with c1ccccc1 | -3.3 | H···H 2.72 Å |
| N#CNC(=O)O with Nc1ccccc1 | -13.2 | H···N 1.72 Å |